# Computed proton affinities of CC(C)C1CC(C(C)(C)C)C(=O)O1 (gas phase, 298.15 K, from a machine-learned potential, ±0.6 kcal/mol)

ion formed                      atom  proton affinity (kcal/mol)
CC(C)C1CC(C(C)(C)C)C(=[OH+])O1  O     207.8
CC(C)C1CC(C(C)(C)C)C(=O)[OH+]1  O     190.9